Computed isomers (gas phase, 298.15 K)

C12H6F3N3O4S2 (±4 kJ/mol):

isomer: ΔH relative to the lowest isomer listed (kJ/mol)
Cc1ncc2c(C#C[C@@]3(O)O[C@]3([N+](=O)[O-])C(F)(F)F)snc2c1S: 371.8
O=C(c1ccc(OC(F)(F)F)c(C(=O)O[C@@H]2CS2)c1)c1nnns1: 0.0

C14H16FN3O3S (±4 kJ/mol):

C#C[C@@H]1C[C@](C)(SC)[C@@H]([N+](=O)[O-])[C@@H]1Oc1ccc(F)c(N)n1: 248.9
O=S(=O)(Nc1cc2c(c(NO)c1F)CCCC2)c1ccc[nH]1: 24.4
NS(=O)(=O)[C@@H]1C[C@]2(O)CCC[C@]2(C#Cc2cncc(F)n2)C1: 0.0

C11H21N3O3S (±1.2 kJ/mol):

CO[C@@H](O)C/C=C\N1CS[C@@H]2C[C@@H](CO)N[C@]21N: 61.8
CO[C@@H](O)C/C=C/N1CS[C@@H]2C[C@@H](CO)N[C@]21N: 46.3
CO[C@@H](O)C/C=C/N1CS[C@@H]2C[C@H](CO)N[C@]21N: 41.7
CO[C@@H](O)C/C=C/N1CS[C@H]2C[C@@H](CO)N[C@]21N: 0.0